Geometry and vibrations of N[C@H]1C[C@H]2C[C@H](Cl)NC[C@@H]2CC[C@@H]2[C@@H](C[C@@H](O)NO)C[C@H]21, C15H28ClN3O2 (calculated, isolated molecules, Å, at the energy minimum)

49
C15H28ClN3O2
N 1.270 2.986 -1.384
C 1.375 1.671 -0.747
C 1.085 1.681 0.763
C 1.858 0.685 1.645
C 1.650 1.128 3.097
C 2.364 0.265 4.111
Cl 4.199 0.638 3.988
N 2.071 -1.094 3.920
C 2.335 -1.586 2.575
C 1.536 -0.819 1.523
C 1.844 -1.450 0.150
C 0.602 -1.752 -0.689
C -0.198 -0.491 -0.894
C -1.322 -0.340 -1.937
C -2.743 -0.661 -1.528
C -3.752 -0.216 -2.572
O -3.552 -0.863 -3.813
N -5.110 -0.361 -2.079
O -5.389 -1.775 -2.016
C -0.895 1.143 -2.065
C 0.500 0.712 -1.553
H 1.862 3.656 -0.909
H 0.321 3.332 -1.311
H 2.418 1.367 -0.868
H 0.009 1.597 0.951
H 1.369 2.674 1.124
H 2.923 0.801 1.409
H 0.583 1.074 3.335
H 1.967 2.162 3.223
H 2.145 0.562 5.131
H 2.503 -1.674 4.624
H 3.402 -1.518 2.327
H 2.051 -2.637 2.544
H 0.475 -0.962 1.761
H 2.511 -0.796 -0.416
H 2.399 -2.378 0.303
H -0.002 -2.516 -0.191
H 0.905 -2.160 -1.657
H -0.616 -0.163 0.062
H -1.059 -0.871 -2.854
H -2.859 -1.735 -1.361
H -2.978 -0.154 -0.589
H -3.633 0.851 -2.773
H -3.769 -1.790 -3.674
H -5.730 -0.047 -2.819
H -5.615 -1.903 -1.093
H -0.954 1.627 -3.037
H -1.424 1.745 -1.320
H 1.067 0.357 -2.417

Harmonic vibrations (cm^-1): 26, 32, 40, 63, 72, 103, 113, 141, 153, 171, 202, 225, 227, 244, 260, 277, 291, 317, 328, 336, 345, 360, 382, 384, 406, 413, 446, 457, 486, 495, 514, 531, 541, 560, 605, 622, 700, 703, 778, 791, 812, 827, 855, 859, 868, 884, 899, 919, 923, 953, 972, 984, 995, 1003, 1017, 1032, 1045, 1056, 1063, 1068, 1086, 1093, 1109, 1119, 1133, 1140, 1156, 1159, 1172, 1183, 1185, 1190, 1203, 1206, 1227, 1238, 1242, 1247, 1264, 1277, 1282, 1283, 1293, 1302, 1308, 1314, 1328, 1338, 1348, 1350, 1362, 1368, 1380, 1385, 1388, 1397, 1399, 1405, 1412, 1422, 1426, 1438, 1446, 1473, 1489, 1491, 1493, 1500, 1504, 1508, 1508, 1512, 1654, 2980, 2999, 3006, 3013, 3014, 3019, 3022, 3026, 3028, 3031, 3034, 3042, 3050, 3057, 3062, 3069, 3075, 3083, 3085, 3102, 3121, 3138, 3486, 3488, 3564, 3575, 3802, 3844
Zero-point energy: 274.7 kcal/mol
Entropy at 298.15 K (vibrations below 60 cm^-1 counted as 60): 619.6 J/(mol K)
Rotational constants (GHz): 0.551, 0.114, 0.106